Reaction enthalpies from bond strengths (calculated, isolated molecules, 298.15 K, bond dissociation enthalpies in kcal/mol, from a machine-learned potential, ±0.5 kcal/mol):

CSCC(=O)COC(C)=O + chloromethane, CCl -> ethyl acetate, CCOC(C)=O + CSCC(=O)Cl; broken C-C in CSCC(=O)COC(C)=O 82.5, C-Cl in chloromethane, CCl 83.6; formed C-C in ethyl acetate, CCOC(C)=O 90.2, C-Cl in CSCC(=O)Cl 83.4; ΔH 166.1 - 173.6 = -7.5 kcal/mol